## Computed conformers (isolated molecules, atoms numbered as in the SMILES, hydrogens last, from a machine-learned potential, ±0.004 eV)

### CC(C)[C@@H]1CCC[C@@H](c2ccccc2)O1

conformer: shape, energy above the lowest (eV)
1: C1-C2-C4-C5 179°; C7-C8-C9-C10 -20°; C2 on C4 equatorial; C9 on C8 axial, 0.000
2: C1-C2-C4-C5 62°; C7-C8-C9-C10 -19°; C2 on C4 equatorial; C9 on C8 axial, 0.011
3: C1-C2-C4-C5 -66°; C7-C8-C9-C10 -22°; C2 on C4 equatorial; C9 on C8 axial, 0.027
4: C1-C2-C4-C5 172°; C7-C8-C9-C10 -80°; C2 on C4 axial; C9 on C8 equatorial, 0.033
5: C1-C2-C4-C5 176°; C7-C8-C9-C10 -90°; C2 on C4 axial; C9 on C8 equatorial, 0.035

### CC(C)[C@@H]1CCC[C@H](c2ccccc2)O1

1: C1-C2-C4-C5 -172°; C7-C8-C9-C10 90°; C2 on C4 equatorial; C9 on C8 equatorial, 0.000
2: C1-C2-C4-C5 60°; C7-C8-C9-C10 89°; C2 on C4 equatorial; C9 on C8 equatorial, 0.011
3: C1-C2-C4-C5 -59°; C7-C8-C9-C10 5°; C2 on C4 equatorial; C9 on C8 equatorial, 0.044
4: C1-C2-C4-C5 -173°; C7-C8-C9-C10 7°; C2 on C4 equatorial; C9 on C8 equatorial, 0.053
5: C1-C2-C4-C5 180°; C7-C8-C9-C10 80°, 0.206

### C[C@@H]1CCC[C@@H](Br)O1

1: C1 on C2 equatorial; Br7 on C6 axial, 0.000
2: differs in other angles, 0.188
3: differs in other angles, 0.312

### C[C@@H]1CCC[C@@H](C(=O)O)O1

1: C5-C6-C7-O8 124°; C6-C7-O9-H22 -178°; C1 on C2 equatorial; C7 on C6 axial, 0.000
2: C5-C6-C7-O8 -27°; C6-C7-O9-H22 177°; C1 on C2 equatorial; C7 on C6 axial, 0.010
3: C5-C6-C7-O8 -57°; C6-C7-O9-H22 0°; C1 on C2 axial; C7 on C6 equatorial; hydrogen bond O9-H···O10 1.87 Å, 0.012
4: C5-C6-C7-O8 -44°; C6-C7-O9-H22 -1°; hydrogen bond O9-H···O10 1.92 Å, 0.133
5: C5-C6-C7-O8 108°; C6-C7-O9-H22 177°; C1 on C2 axial; C7 on C6 equatorial, 0.134

### CC(C)[C@@H]1CCC[C@@H](C)O1

1: C1-C2-C4-C5 -172°; C2 on C4 equatorial; C9 on C8 axial, 0.000
2: C1-C2-C4-C5 -179°, 0.098
3: C1-C2-C4-C5 -176°, 0.142
4: C1-C2-C4-C5 -60°, 0.147

### CC(C)[C@@H]1CCC[C@H](C)O1

1: C1-C2-C4-C5 -58°; C2 on C4 equatorial; C9 on C8 equatorial, 0.000
2: C1-C2-C4-C5 -172°; C2 on C4 equatorial; C9 on C8 equatorial, 0.009
3: C1-C2-C4-C5 -179°, 0.221
4: C1-C2-C4-C5 -177°, 0.248
5: C1-C2-C4-C5 55°, 0.255